## Proton affinities (calculated, isolated molecules, 298.15 K, from a machine-learned potential, ±0.5 kcal/mol)

### CSC(=Cc1ccc(C#N)cc1)C1CC1

| ion formed | atom | proton affinity (kcal/mol) |
| --- | --- | --- |
| CSC(=Cc1ccc(C#[NH+])cc1)C1CC1 | N | 202.5 |
| C[SH+]C(=Cc1ccc(C#N)cc1)C1CC1 | S | 200.5 |

### CCC(=O)C(O)S

| ion formed | atom | proton affinity (kcal/mol) |
| --- | --- | --- |
| CCC(=[OH+])C(O)S | O | 197.3 |
| CCC(=O)C(O)[SH2+] | S | 184.1 |

### CC(=COC(F)(F)F)Cc1ccccc1

| ion formed | atom | proton affinity (kcal/mol) |
| --- | --- | --- |
| CC(=C[OH+]C(F)(F)F)Cc1ccccc1 | O | 168.6 |

### NC(Br)CCF

| ion formed | atom | proton affinity (kcal/mol) |
| --- | --- | --- |
| [NH3+]C(Br)CCF | N | 208.8 |